Calculated bond dissociation enthalpy by substituent (gas phase, 298.15 K, ±2 kJ/mol)

{"substituent": "aminomethyl", "molecule": "NCc1ccc(O[N+](=O)[O-])cc1", "product": "NCc1c[c]c(O[N+](=O)[O-])cc1 + [H]", "bond_dissociation_enthalpy_kj_per_mol": 480}
{"substituent": "methoxy", "molecule": "COc1ccc(O[N+](=O)[O-])cc1", "product": "COc1c[c]c(O[N+](=O)[O-])cc1 + [H]", "bond_dissociation_enthalpy_kj_per_mol": 480}
{"substituent": "phenyl", "molecule": "O=[N+]([O-])Oc1ccc(-c2ccccc2)cc1", "product": "O=[N+]([O-])Oc1[c]cc(-c2ccccc2)cc1 + [H]", "bond_dissociation_enthalpy_kj_per_mol": 481}
{"substituent": "H", "molecule": "O=[N+]([O-])Oc1ccccc1", "product": "O=[N+]([O-])Oc1[c]cccc1 + [H]", "bond_dissociation_enthalpy_kj_per_mol": 481}
{"substituent": "mercapto", "molecule": "O=[N+]([O-])Oc1ccc(S)cc1", "product": "O=[N+]([O-])Oc1[c]cc(S)cc1 + [H]", "bond_dissociation_enthalpy_kj_per_mol": 481}
{"substituent": "methoxycarbonyl", "molecule": "COC(=O)c1ccc(O[N+](=O)[O-])cc1", "product": "COC(=O)c1c[c]c(O[N+](=O)[O-])cc1 + [H]", "bond_dissociation_enthalpy_kj_per_mol": 482}
{"substituent": "formyl", "molecule": "O=Cc1ccc(O[N+](=O)[O-])cc1", "product": "O=Cc1c[c]c(O[N+](=O)[O-])cc1 + [H]", "bond_dissociation_enthalpy_kj_per_mol": 483}
{"substituent": "trifluoromethyl", "molecule": "O=[N+]([O-])Oc1ccc(C(F)(F)F)cc1", "product": "O=[N+]([O-])Oc1[c]cc(C(F)(F)F)cc1 + [H]", "bond_dissociation_enthalpy_kj_per_mol": 484}